# Calculated conformers (isolated molecules, atoms numbered as in the SMILES, hydrogens last, machine-learned potential, ±0.1 kcal/mol)

## COC[N@]1C[C@H]1C1CC1

| conformer | shape | relative energy (kcal/mol) |
| --- | --- | --- |
| 1 | C1-O2-C3-N4 68°; O2-C3-N4-C5 156°; C5-C6-C7-C8 54° | 0.00 |
| 2 | C1-O2-C3-N4 -66°; O2-C3-N4-C5 -87°; C5-C6-C7-C8 49° | 0.29 |
| 3 | C1-O2-C3-N4 65°; O2-C3-N4-C5 148°; C5-C6-C7-C8 168° | 1.32 |
| 4 | C1-O2-C3-N4 -66°; O2-C3-N4-C5 -86°; C5-C6-C7-C8 177° | 1.60 |
| 5 | C1-O2-C3-N4 -180°; O2-C3-N4-C5 34°; C5-C6-C7-C8 177° | 1.96 |

## CC(=O)O[C@H]1N[C@H]1c1ccc(N)cc1

| conformer | shape | relative energy (kcal/mol) |
| --- | --- | --- |
| 1 | C1-C2-O4-C5 172°; C2-O4-C5-N6 -150°; N6-C7-C8-C9 -178°; C10-C11-N12-H23 -27° | 0.00 |
| 2 | C1-C2-O4-C5 -177°; C2-O4-C5-N6 88°; N6-C7-C8-C9 -172°; C10-C11-N12-H23 26° | 0.48 |
| 3 | C1-C2-O4-C5 174°; C2-O4-C5-N6 -159°; N6-C7-C8-C9 -30°; C10-C11-N12-H23 -157° | 1.61 |
| 4 | C1-C2-O4-C5 173°; C2-O4-C5-N6 -158°; N6-C7-C8-C9 -28°; C10-C11-N12-H23 -26° | 1.61 |

## CC(=O)O[C@H]1N[C@@H]1c1ccc(N)cc1

| conformer | shape | relative energy (kcal/mol) |
| --- | --- | --- |
| 1 | C1-C2-O4-C5 179°; C2-O4-C5-N6 -160°; N6-C7-C8-C9 -123°; C10-C11-N12-H23 -27° | 0.00 |
| 2 | C1-C2-O4-C5 -179°; C2-O4-C5-N6 -162°; N6-C7-C8-C9 -7°; C10-C11-N12-H23 27° | 0.08 |
| 3 | C1-C2-O4-C5 -179°; C2-O4-C5-N6 97°; N6-C7-C8-C9 -13°; C10-C11-N12-H23 -27° | 0.22 |
| 4 | C1-C2-O4-C5 -179°; C2-O4-C5-N6 -158°; N6-C7-C8-C9 55°; C10-C11-N12-H23 -27° | 0.30 |

## O=CC/C=C/CF

| conformer | shape | relative energy (kcal/mol) |
| --- | --- | --- |
| 1 | O1-C2-C3-C4 -6°; C2-C3-C4-C5 -134°; C4-C5-C6-F7 -123° | 0.00 |
| 2 | O1-C2-C3-C4 -120°; C2-C3-C4-C5 -110°; C4-C5-C6-F7 -1° | 0.23 |
| 3 | O1-C2-C3-C4 0°; C2-C3-C4-C5 -122°; C4-C5-C6-F7 3° | 0.32 |
| 4 | O1-C2-C3-C4 -128°; C2-C3-C4-C5 116°; C4-C5-C6-F7 -121° | 0.44 |
| 5 | O1-C2-C3-C4 133°; C2-C3-C4-C5 -118°; C4-C5-C6-F7 -121° | 0.61 |

## O=CC/C=C\CF

| conformer | shape | relative energy (kcal/mol) |
| --- | --- | --- |
| 1 | O1-C2-C3-C4 112°; C2-C3-C4-C5 -77°; C4-C5-C6-F7 -132° | 0.00 |
| 2 | O1-C2-C3-C4 -118°; C2-C3-C4-C5 -96°; C4-C5-C6-F7 -126° | 0.11 |
| 3 | O1-C2-C3-C4 3°; C2-C3-C4-C5 -119°; C4-C5-C6-F7 -121° | 0.12 |
| 4 | O1-C2-C3-C4 -118°; C2-C3-C4-C5 -91°; C4-C5-C6-F7 22° | 0.23 |
| 5 | O1-C2-C3-C4 -121°; C2-C3-C4-C5 95°; C4-C5-C6-F7 -140° | 0.77 |